Computed reaction enthalpies from bond strengths (isolated molecules, 298.15 K, bond dissociation enthalpies in kJ/mol, ±1.8 kJ/mol):

CSC(C)CCl + O -> CSC(CO)CCl + [H][H]; broken C-H in CSC(C)CCl 426, O-H in O 496; formed C-O in CSC(CO)CCl 396, H-H in [H][H] 435; ΔH 922 - 831 = 91 kJ/mol